Calculated tautomers (isolated molecules, 298.15 K, ±0.7 kcal/mol):

tautomer A                         tautomer B                         ΔH (A to B) (kcal/mol)  ΔG (A to B) (kcal/mol)
COC(=O)c1ccc(C(C)C)cc1C(N)=O       C=C(C)C1=CC=C(C(=O)OC)C(=C(N)O)C1  40.5                    41.2
COC(=O)c1ccc(C(C)C)cc1C(N)=O       COC(=O)c1ccc(C(C)C)cc1C(=N)O       12.3                    12.2
COC(=O)c1ccc(C(C)C)cc1C(N)=O       COC(=O)C1C=CC(=C(C)C)C=C1C(=N)O    36.0                    35.0
COC(=O)c1ccc(C(C)C)cc1C(N)=O       C=C(C)C1=CC(C(=N)O)C(=C(O)OC)C=C1  56.7                    57.0
COC(=O)c1ccc(C)c(C(F)(F)F)c1       C=c1ccc(=C(O)OC)cc1C(F)(F)F        44.7                    44.6
COC(=O)c1ccc(C)c(C(F)(F)F)c1       C=C1C=CC(C(=O)OC)C=C1C(F)(F)F      32.0                    32.2
COC(=O)c1ccc(C2CC2)c(Cl)c1         COC(=O)C1C=CC(=C2CC2)C(Cl)=C1      39.3                    38.9
COC(=O)c1ccc(C2CC2)c(Cl)c1         COC(O)=c1ccc(=C2CC2)c(Cl)c1        53.3                    52.5
COC(=O)c1ccc(S(C)(=O)=O)cc1C(C)=O  C=C(O)c1cc(S(C)(=O)=O)ccc1C(=O)OC  10.2                    11.1